# Computed conformers (isolated molecules, atoms numbered as in the SMILES, hydrogens last, ±0.004 eV)

## NC[C@@H]1CC[C@@](O)(CN)C[C@@H](CN)N1C#CC=O

| conformer | shape | energy above the lowest (eV) |
| --- | --- | --- |
| 1 | H19-N1-C2-C3 -82°; N1-C2-C3-C4 177°; C5-C6-O7-H28 79°; C5-C6-C8-N9 -68°; C6-C8-N9-H31 88°; hydrogen bond O7-H···N9 2.16 Å | 0.000 |
| 2 | H19-N1-C2-C3 -166°; N1-C2-C3-C4 -59°; C5-C6-O7-H28 155°; C5-C6-C8-N9 -169°; C6-C8-N9-H31 -84°; hydrogen bond O7-H···N9 2.14 Å | 0.105 |
| 3 | H19-N1-C2-C3 -58°; N1-C2-C3-C4 66°; C5-C6-O7-H28 155°; C5-C6-C8-N9 -168°; C6-C8-N9-H31 -87°; hydrogen bond O7-H···N9 2.14 Å | 0.197 |
| 4 | H19-N1-C2-C3 64°; N1-C2-C3-C4 -175°; C5-C6-O7-H28 54°; C5-C6-C8-N9 -178°; C6-C8-N9-H31 46° | 0.227 |
| 5 | H19-N1-C2-C3 63°; N1-C2-C3-C4 -176°; C5-C6-O7-H28 64°; C5-C6-C8-N9 60°; C6-C8-N9-H31 63° | 0.246 |

## NC[C@@H]1CC[C@@](O)(CN)C[C@H](CN)N1C#CC=O

| conformer | shape | energy above the lowest (eV) |
| --- | --- | --- |
| 1 | H19-N1-C2-C3 -77°; N1-C2-C3-C4 -66°; C5-C6-O7-H28 82°; C5-C6-C8-N9 -71°; C6-C8-N9-H31 88°; hydrogen bond O7-H···N9 2.09 Å | 0.000 |
| 2 | H19-N1-C2-C3 -56°; N1-C2-C3-C4 -175°; C5-C6-O7-H28 -138°; C5-C6-C8-N9 -66°; C6-C8-N9-H31 -46°; hydrogen bond O7-H···N13 2.00 Å | 0.028 |
| 3 | H19-N1-C2-C3 -67°; N1-C2-C3-C4 -178°; C5-C6-O7-H28 82°; C5-C6-C8-N9 -71°; C6-C8-N9-H31 90°; hydrogen bond O7-H···N9 2.09 Å | 0.045 |
| 4 | H19-N1-C2-C3 167°; N1-C2-C3-C4 -66°; C5-C6-O7-H28 155°; C5-C6-C8-N9 -169°; C6-C8-N9-H31 155°; hydrogen bond O7-H···N9 2.13 Å | 0.048 |
| 5 | H19-N1-C2-C3 -158°; N1-C2-C3-C4 44°; C5-C6-O7-H28 -169°; C5-C6-C8-N9 70°; C6-C8-N9-H31 159° | 0.099 |

## NC[C@@H]1CC[C@](O)(CN)C[C@H](CN)N1C#CC=O

| conformer | shape | energy above the lowest (eV) |
| --- | --- | --- |
| 1 | H19-N1-C2-C3 -58°; N1-C2-C3-C4 -69°; C5-C6-O7-H28 -155°; C5-C6-C8-N9 169°; C6-C8-N9-H31 85°; hydrogen bond O7-H···N9 2.15 Å | 0.000 |
| 2 | H19-N1-C2-C3 -59°; N1-C2-C3-C4 64°; C5-C6-O7-H28 -154°; C5-C6-C8-N9 169°; C6-C8-N9-H31 85°; hydrogen bond O7-H···N9 2.11 Å | 0.021 |
| 3 | H19-N1-C2-C3 -69°; N1-C2-C3-C4 -174°; C5-C6-O7-H28 -78°; C5-C6-C8-N9 60°; C6-C8-N9-H31 158°; hydrogen bond O7-H···N9 2.20 Å | 0.027 |
| 4 | H19-N1-C2-C3 -58°; N1-C2-C3-C4 -68°; C5-C6-O7-H28 -156°; C5-C6-C8-N9 169°; C6-C8-N9-H31 83°; hydrogen bond O7-H···N9 2.15 Å | 0.027 |
| 5 | H19-N1-C2-C3 -58°; N1-C2-C3-C4 -69°; C5-C6-O7-H28 -82°; C5-C6-C8-N9 70°; C6-C8-N9-H31 152°; hydrogen bond O7-H···N9 2.11 Å | 0.042 |

## NC[C@@H]1CC[C@@H](OC(=O)[C@@H]2CCCCS2)SC1

| conformer | shape | energy above the lowest (eV) |
| --- | --- | --- |
| 1 | H18-N1-C2-C3 173°; N1-C2-C3-C4 -59°; C5-C6-O7-C8 -85°; C6-O7-C8-O9 0°; O7-C8-C10-C11 107°; C2 on C3 axial; O7 on C6 axial; C8 on C10 axial | 0.000 |
| 2 | H18-N1-C2-C3 -56°; N1-C2-C3-C4 -59°; C5-C6-O7-C8 -170°; C6-O7-C8-O9 10°; O7-C8-C10-C11 -162° | 0.041 |
| 3 | H18-N1-C2-C3 172°; N1-C2-C3-C4 -64°; C5-C6-O7-C8 -89°; C6-O7-C8-O9 -2°; O7-C8-C10-C11 -77°; C2 on C3 equatorial; O7 on C6 equatorial; C8 on C10 equatorial | 0.108 |
| 4 | H18-N1-C2-C3 163°; N1-C2-C3-C4 -178°; C5-C6-O7-C8 -149°; C6-O7-C8-O9 4°; O7-C8-C10-C11 -176°; C2 on C3 equatorial; O7 on C6 equatorial; C8 on C10 equatorial | 0.120 |
| 5 | H18-N1-C2-C3 -64°; N1-C2-C3-C4 -170°; C5-C6-O7-C8 -115°; C6-O7-C8-O9 5°; O7-C8-C10-C11 -141° | 0.145 |

## NC[C@@H]1CC[C@@H](OC(=O)[C@H]2CCCCS2)SC1

| conformer | shape | energy above the lowest (eV) |
| --- | --- | --- |
| 1 | H18-N1-C2-C3 172°; N1-C2-C3-C4 -63°; C5-C6-O7-C8 -87°; C6-O7-C8-O9 -2°; O7-C8-C10-C11 161°; C2 on C3 equatorial; O7 on C6 equatorial; C8 on C10 equatorial | 0.000 |
| 2 | H18-N1-C2-C3 78°; N1-C2-C3-C4 62°; C5-C6-O7-C8 -148°; C6-O7-C8-O9 0°; O7-C8-C10-C11 164°; C2 on C3 equatorial; O7 on C6 equatorial; C8 on C10 equatorial | 0.021 |
| 3 | H18-N1-C2-C3 -63°; N1-C2-C3-C4 -170°; C5-C6-O7-C8 -78°; C6-O7-C8-O9 -4°; O7-C8-C10-C11 -180° | 0.028 |
| 4 | H18-N1-C2-C3 -178°; N1-C2-C3-C4 -56°; C5-C6-O7-C8 -79°; C6-O7-C8-O9 -5°; O7-C8-C10-C11 173° | 0.033 |
| 5 | H18-N1-C2-C3 -60°; N1-C2-C3-C4 62°; C5-C6-O7-C8 -145°; C6-O7-C8-O9 4°; O7-C8-C10-C11 124°; C2 on C3 equatorial; O7 on C6 equatorial; C8 on C10 equatorial | 0.060 |

## NC[C@@H]1CC[C@H](OC(=O)[C@H]2CCCCS2)SC1

| conformer | shape | energy above the lowest (eV) |
| --- | --- | --- |
| 1 | H18-N1-C2-C3 -56°; N1-C2-C3-C4 -63°; C5-C6-O7-C8 84°; C6-O7-C8-O9 2°; O7-C8-C10-C11 -63°; C2 on C3 equatorial; O7 on C6 axial; C8 on C10 axial | 0.000 |
| 2 | H18-N1-C2-C3 163°; N1-C2-C3-C4 -177°; C5-C6-O7-C8 87°; C6-O7-C8-O9 -5°; O7-C8-C10-C11 139°; C2 on C3 equatorial; O7 on C6 axial; C8 on C10 axial | 0.016 |
| 3 | H18-N1-C2-C3 172°; N1-C2-C3-C4 -64°; C5-C6-O7-C8 83°; C6-O7-C8-O9 2°; O7-C8-C10-C11 82°; C2 on C3 equatorial; O7 on C6 axial; C8 on C10 axial | 0.019 |
| 4 | H18-N1-C2-C3 -64°; N1-C2-C3-C4 -175°; C5-C6-O7-C8 84°; C6-O7-C8-O9 1°; O7-C8-C10-C11 83°; C2 on C3 equatorial; O7 on C6 axial; C8 on C10 axial | 0.027 |
| 5 | H18-N1-C2-C3 73°; N1-C2-C3-C4 -172°; C5-C6-O7-C8 83°; C6-O7-C8-O9 1°; O7-C8-C10-C11 -69° | 0.187 |